## Bonds broken and formed (computed, isolated molecules, 298.15 K, bond dissociation enthalpies in kcal/mol, ±0.6 kcal/mol)

C[Si](C)(C)CC1CCC1 + CCl → C + C[Si](C)(CCl)CC1CCC1
Broken: H-C in C[Si](C)(C)CC1CCC1 101.1, C-Cl in CCl 83.6
Formed: H-C in C 104.7, C-Cl in C[Si](C)(CCl)CC1CCC1 82.1
ΔH = 184.7 - 186.8 = -2.1 kcal/mol

CSc1cc(OC(C)=O)cc(Br)n1 + Cl → CC(=O)Oc1cc(Br)nc(SCCl)c1 + [H][H]
Broken: C-H in CSc1cc(OC(C)=O)cc(Br)n1 95.1, Cl-H in Cl 103.0
Formed: C-Cl in CC(=O)Oc1cc(Br)nc(SCCl)c1 75.6, H-H in [H][H] 104.1
ΔH = 198.1 - 179.7 = 18.4 kcal/mol